# Proton affinities of NCC=CC=CC1CCC1 (computed, gas phase, 298.15 K, ±2 kJ/mol)

{"ion_formed": "[NH3+]CC=CC=CC1CCC1", "atom": "N", "proton_affinity_kj_per_mol": 929.9}